## Conformers (calculated, gas phase, atoms numbered as in the SMILES, hydrogens last, ±0.1 kcal/mol)

### CO[C@H]1C[C@H]2CCSC[C@@H]2CC[C@@]1(Cc1ccccc1)N(C)CCl

conformer: shape, ΔE (kcal/mol)
- 1: C1-O2-C3-C4 72°; C12-C13-C14-C15 -58°; C13-C14-C15-C16 92°; C12-C13-N21-C22 156°; C13-N21-C23-Cl24 89°, 0.00
- 2: C1-O2-C3-C4 71°; C12-C13-C14-C15 -57°; C13-C14-C15-C16 -88°; C12-C13-N21-C22 -50°; C13-N21-C23-Cl24 -129°, 2.04
- 3: C1-O2-C3-C4 75°; C12-C13-C14-C15 47°; C13-C14-C15-C16 -104°; C12-C13-N21-C22 32°; C13-N21-C23-Cl24 137°; C4 on C5 equatorial; C11 on C10 equatorial, 2.58
- 4: C1-O2-C3-C4 84°; C12-C13-C14-C15 -167°; C13-C14-C15-C16 118°; C12-C13-N21-C22 74°; C13-N21-C23-Cl24 78°, 2.66
- 5: C1-O2-C3-C4 73°; C12-C13-C14-C15 -57°; C13-C14-C15-C16 91°; C12-C13-N21-C22 77°; C13-N21-C23-Cl24 78°, 3.76

### CO[C@H]1C[C@@H]2CCSC[C@H]2CC[C@]1(Cc1ccccc1)N(C)CCl

- 1: C1-O2-C3-C4 77°; C12-C13-C14-C15 176°; C13-C14-C15-C16 71°; C12-C13-N21-C22 47°; C13-N21-C23-Cl24 71°, 0.00
- 2: C1-O2-C3-C4 65°; C12-C13-C14-C15 -69°; C13-C14-C15-C16 -85°; C12-C13-N21-C22 -168°; C13-N21-C23-Cl24 -119°, 0.07
- 3: C1-O2-C3-C4 82°; C12-C13-C14-C15 -53°; C13-C14-C15-C16 -78°; C12-C13-N21-C22 -174°; C13-N21-C23-Cl24 -82°, 0.97
- 4: C1-O2-C3-C4 63°; C12-C13-C14-C15 175°; C13-C14-C15-C16 -73°; C12-C13-N21-C22 63°; C13-N21-C23-Cl24 -85°, 1.49
- 5: C1-O2-C3-C4 79°; C12-C13-C14-C15 -48°; C13-C14-C15-C16 -98°; C12-C13-N21-C22 47°; C13-N21-C23-Cl24 -83°, 3.51

### CO[C@H]1C[C@@H]2CCSC[C@H]2CC[C@@]1(Cc1ccccc1)N(C)CCl

- 1: C1-O2-C3-C4 70°; C12-C13-C14-C15 -58°; C13-C14-C15-C16 -98°; C12-C13-N21-C22 -51°; C13-N21-C23-Cl24 84°; C4 on C5 equatorial; C11 on C10 equatorial, 0.00
- 2: C1-O2-C3-C4 76°; C12-C13-C14-C15 -62°; C13-C14-C15-C16 -95°; C12-C13-N21-C22 166°; C13-N21-C23-Cl24 109°; C4 on C5 equatorial; C11 on C10 equatorial, 1.12
- 3: C1-O2-C3-C4 63°; C12-C13-C14-C15 43°; C13-C14-C15-C16 -114°; C12-C13-N21-C22 30°; C13-N21-C23-Cl24 132°, 5.77
- 4: C1-O2-C3-C4 67°; C12-C13-C14-C15 166°; C13-C14-C15-C16 105°; C12-C13-N21-C22 -43°; C13-N21-C23-Cl24 -126°, 6.60

### CO[C@H]1C[C@H]2CN[C@H](Cl)[C@H]3CCC[C@@]23N1

- 1: C1-O2-C3-C4 176°, 0.00
- 2: C1-O2-C3-C4 76°, 2.91
- 3: C1-O2-C3-C4 -70°, 3.66
- 4: C1-O2-C3-C4 70°, 4.68
- 5: C1-O2-C3-C4 76°; C4 on C5 equatorial; Cl9 on C8 equatorial; C11 on C10 equatorial; C13 on C14 axial; N15 on C14 equatorial, 4.98